**Geometry of c1ccc2c(c1)CCCNCC2, C11H15N, computed (gas phase, Å, at the energy minimum)**

27
c1ccc2c(c1)CCCNCC2 C11H15N
H -0.261 2.357 1.452
H -0.679 -2.303 -1.481
C -1.679 -1.543 0.236
C -0.840 -1.324 -1.026
C 3.078 0.353 -0.359
H -1.797 0.746 2.528
H 2.094 2.254 -0.264
H -0.188 2.595 -0.973
H -1.430 -0.737 -1.731
H -1.061 -2.072 0.976
C 0.513 -0.697 -0.798
C -0.487 1.627 -0.567
C 2.911 -1.015 -0.538
C -1.009 1.824 0.859
C -1.342 0.515 1.563
H 1.508 -2.589 -0.911
H 4.063 0.767 -0.195
H -1.904 2.447 0.821
H -3.053 -0.571 1.349
H 3.763 -1.679 -0.515
H -1.304 1.255 -1.184
C 0.683 0.684 -0.614
H -2.508 -2.201 -0.026
C 1.638 -1.524 -0.759
H -0.418 -0.034 1.773
N -2.258 -0.322 0.782
C 1.968 1.186 -0.400

Rotational constants (GHz): 1.571, 0.820, 0.626